**Electron affinities of radicals (calculated, isolated molecules, 298.15 K, from a machine-learned potential, ±0.5 kcal/mol)**

| radical | anion | electron affinity (kcal/mol) |
| --- | --- | --- |
| [CH2]C(=O)C1CC1NN | [CH2-]C(=O)C1CC1NN | 48.9 |
| CC(=O)C1CC1N[NH] | CC(=O)C1CC1N[NH-] | 9.7 |